Electron affinities of radicals, calculated (gas phase, 298.15 K, ±0.02 eV)

radical: anion | electron affinity (eV)
[C]#CCCOCOCN: [C-]#CCCOCOCN | 3.171